Effects of one substituent (calculated, gas phase, 298.15 K, ±0.5 kcal/mol):

Bond dissociation enthalpy:

substituent	molecule	product	bond dissociation enthalpy (kcal/mol)
mercapto	CCN1CCC(S)C1	CCN1C[CH]C(S)C1 + [H]	96.0
carboxy	CCN1CCC(C(=O)O)C1	CCN1C[CH]C(C(=O)O)C1 + [H]	97.8
phenyl	CCN1CCC(c2ccccc2)C1	CCN1C[CH]C(c2ccccc2)C1 + [H]	97.9
ethynyl	C#CC1CCN(CC)C1	C#CC1[CH]CN(CC)C1 + [H]	98.5
acetamido	CCN1CCC(NC(C)=O)C1	CCN1C[CH]C(NC(C)=O)C1 + [H]	98.6
cyano	CCN1CCC(C#N)C1	CCN1C[CH]C(C#N)C1 + [H]	98.8
trifluoromethyl	CCN1CCC(C(F)(F)F)C1	CCN1C[CH]C(C(F)(F)F)C1 + [H]	98.9
dimethylamino	CCN1CCC(N(C)C)C1	CCN1C[CH]C(N(C)C)C1 + [H]	98.9

Imine formation with methylamine with CN:

substituent	molecule	product	reaction enthalpy (kcal/mol)
nitro	N#CCC(=O)C[N+](=O)[O-]	CN=C(CC#N)C[N+](=O)[O-] + O	-4.5
trifluoromethyl	N#CCC(=O)CC(F)(F)F	CN=C(CC#N)CC(F)(F)F + O	-3.6
chloro	N#CCC(=O)CCl	CN=C(CCl)CC#N + O	-2.9
cyano	N#CCC(=O)CC#N	CN=C(CC#N)CC#N + O	-2.8
H	CC(=O)CC#N	CN=C(C)CC#N + O	-1.6
phenyl	N#CCC(=O)Cc1ccccc1	CN=C(CC#N)Cc1ccccc1 + O	-1.5
4-methylphenyl	Cc1ccc(CC(=O)CC#N)cc1	CN=C(CC#N)Cc1ccc(C)cc1 + O	-1.4
allyl	C=CCCC(=O)CC#N	C=CCCC(CC#N)=NC + O	-1.3

Proton affinity:

substituent	molecule	product	proton affinity (kcal/mol)
fluoro	CC(C)COC(=O)C(O)F	CC(C)C[OH+]C(=O)C(O)F	177.1
trifluoromethyl	CC(C)COC(=O)C(O)C(F)(F)F	CC(C)C[OH+]C(=O)C(O)C(F)(F)F	178.1
mercapto	CC(C)COC(=O)C(O)S	CC(C)C[OH+]C(=O)C(O)S	182.9
methoxy	COC(O)C(=O)OCC(C)C	COC(O)C(=O)[OH+]CC(C)C	185.8
formyl	CC(C)COC(=O)C(O)C=O	CC(C)C[OH+]C(=O)C(O)C=O	186.6
isopropyl	CC(C)COC(=O)C(O)C(C)C	CC(C)C[OH+]C(=O)C(O)C(C)C	188.9
phenyl	CC(C)COC(=O)C(O)c1ccccc1	CC(C)C[OH+]C(=O)C(O)c1ccccc1	189.5
tert-butyl	CC(C)COC(=O)C(O)C(C)(C)C	CC(C)C[OH+]C(=O)C(O)C(C)(C)C	191.9